## Computed conformers (gas phase, atoms numbered as in the SMILES, hydrogens last, machine-learned potential, ±0.1 kcal/mol)

### CO[C@H]1CSCC[C@H]1/N=C\[C@H]1N[C@H]2CCN[C@@]23CNCC[C@@H]13

{"conformer": "1", "shape": "C1-O2-C3-C4 69°; C7-C8-N9-C10 -94°; N9-C10-C11-N12 149°; O2 on C3 axial; N9 on C8 equatorial; N16 on C17 axial; C13 on C17 equatorial; C11 on C22 axial", "delta_e_kcal_per_mol": 0.00}
{"conformer": "2", "shape": "C1-O2-C3-C4 140°; C7-C8-N9-C10 -101°; N9-C10-C11-N12 161°", "delta_e_kcal_per_mol": 1.43}
{"conformer": "3", "shape": "C1-O2-C3-C4 80°; C7-C8-N9-C10 49°; N9-C10-C11-N12 133°; O2 on C3 axial; N9 on C8 equatorial; N16 on C17 axial; C13 on C17 equatorial; C11 on C22 axial", "delta_e_kcal_per_mol": 2.94}
{"conformer": "4", "shape": "C1-O2-C3-C4 68°; C7-C8-N9-C10 2°; N9-C10-C11-N12 151°; O2 on C3 axial; N9 on C8 equatorial; N16 on C17 axial; C13 on C17 equatorial; C11 on C22 axial", "delta_e_kcal_per_mol": 4.06}

### CO[C@H]1CSCO[C@H](OC(=O)c2ccccn2)C1

{"conformer": "1", "shape": "C1-O2-C3-C4 82°; O7-C8-O9-C10 74°; C8-O9-C10-O11 4°; O9-C10-C12-C13 176°", "delta_e_kcal_per_mol": 0.00}
{"conformer": "2", "shape": "C1-O2-C3-C4 67°; O7-C8-O9-C10 80°; C8-O9-C10-O11 6°; O9-C10-C12-C13 -175°", "delta_e_kcal_per_mol": 0.34}
{"conformer": "3", "shape": "C1-O2-C3-C4 58°; O7-C8-O9-C10 83°; C8-O9-C10-O11 7°; O9-C10-C12-C13 -173°", "delta_e_kcal_per_mol": 0.93}
{"conformer": "4", "shape": "C1-O2-C3-C4 168°; O7-C8-O9-C10 154°; C8-O9-C10-O11 3°; O9-C10-C12-C13 11°", "delta_e_kcal_per_mol": 1.73}
{"conformer": "5", "shape": "C1-O2-C3-C4 59°; O7-C8-O9-C10 -63°; C8-O9-C10-O11 -3°; O9-C10-C12-C13 -177°", "delta_e_kcal_per_mol": 2.07}